# Conformers of COC(S)(CB(O)O)OC, computed (gas phase, atoms numbered as in the SMILES, hydrogens last, from a machine-learned potential, ±0.1 kcal/mol)

| conformer | shape | energy above the lowest (kcal/mol) |
| --- | --- | --- |
| 1 | C1-O2-C3-S4 -74°; O2-C3-S4-H14 166°; O2-C3-C5-B6 56°; C3-C5-B6-O7 -143°; C5-B6-O7-H17 -178°; hydrogen bond O8-H···O9 1.98 Å | 0.00 |
| 2 | C1-O2-C3-S4 56°; O2-C3-S4-H14 66°; O2-C3-C5-B6 172°; C3-C5-B6-O7 161°; C5-B6-O7-H17 178°; hydrogen bond O8-H···O9 2.01 Å | 0.08 |
| 3 | C1-O2-C3-S4 -176°; O2-C3-S4-H14 -26°; O2-C3-C5-B6 -44°; C3-C5-B6-O7 139°; C5-B6-O7-H17 177° | 0.58 |
| 4 | C1-O2-C3-S4 59°; O2-C3-S4-H14 -175°; O2-C3-C5-B6 175°; C3-C5-B6-O7 158°; C5-B6-O7-H17 -4°; hydrogen bond O8-H···O9 1.96 Å | 3.48 |
| 5 | C1-O2-C3-S4 66°; O2-C3-S4-H14 72°; O2-C3-C5-B6 55°; C3-C5-B6-O7 69°; C5-B6-O7-H17 -179° | 7.12 |